## Calculated bond lengths and angles (gas phase, atoms numbered as in the SMILES, hydrogens last)

### Nc1ccc(-c2ccnc(CCO)n2)cc1

| bond | length (Å) |
| --- | --- |
| N1-C2 | 1.389 |
| C2:C3 | 1.397 |
| C3:C4 | 1.385 |
| C4:C5 | 1.397 |
| C5-C6 | 1.473 |
| C6:C7 | 1.399 |
| C7:C8 | 1.379 |
| C8:N9 | 1.337 |
| N9:C10 | 1.338 |
| C10-C11 | 1.503 |
| C11-C12 | 1.521 |
| C12-O13 | 1.412 |
| C10:N14 | 1.334 |
| C5:C15 | 1.398 |
| C15:C16 | 1.383 |
| C16:C2 | 1.398 |
| N14:C6 | 1.340 |

| angle | value (degrees) |
| --- | --- |
| N1-C2-C3 | 120.7 |
| N1-C2-C16 | 120.6 |
| C3-C2-C16 | 118.6 |
| C2-C3-C4 | 120.5 |
| C3-C4-C5 | 121.2 |
| C4-C5-C6 | 122.1 |
| C4-C5-C15 | 118.0 |
| C6-C5-C15 | 120.0 |
| C5-C6-C7 | 122.8 |
| C5-C6-N14 | 117.1 |
| C7-C6-N14 | 120.1 |
| C6-C7-C8 | 117.3 |
| C7-C8-N9 | 122.8 |
| C8-N9-C10 | 116.0 |

### Nc1ccnc(-c2ccncc2)n1

| bond | length (Å) |
| --- | --- |
| N1-C2 | 1.362 |
| C2:C3 | 1.403 |
| C3:C4 | 1.375 |
| C4:N5 | 1.340 |
| N5:C6 | 1.332 |
| C6-C7 | 1.484 |
| C7:C8 | 1.392 |
| C8:C9 | 1.388 |
| C9:N10 | 1.336 |
| N10:C11 | 1.336 |
| C11:C12 | 1.389 |
| C6:N13 | 1.338 |
| N13:C2 | 1.332 |
| C12:C7 | 1.392 |

| angle | value (degrees) |
| --- | --- |
| N1-C2-C3 | 121.9 |
| N1-C2-N13 | 116.7 |
| C3-C2-N13 | 121.4 |
| C2-C3-C4 | 116.3 |
| C3-C4-N5 | 123.3 |
| C4-N5-C6 | 115.5 |
| N5-C6-C7 | 117.0 |
| N5-C6-N13 | 126.4 |
| C7-C6-N13 | 116.6 |
| C6-C7-C8 | 120.8 |
| C6-C7-C12 | 121.3 |
| C8-C7-C12 | 117.9 |
| C7-C8-C9 | 118.8 |
| C8-C9-N10 | 124.0 |

### Nc1ccnc([C@H]2CO2)n1

| bond | length (Å) |
| --- | --- |
| N1-C2 | 1.365 |
| C2:C3 | 1.404 |
| C3:C4 | 1.374 |
| C4:N5 | 1.343 |
| N5:C6 | 1.329 |
| C6-C7 | 1.487 |
| C7-C8 | 1.464 |
| C8-O9 | 1.423 |
| C6:N10 | 1.335 |
| N10:C2 | 1.331 |
| O9-C7 | 1.428 |

| angle | value (degrees) |
| --- | --- |
| N1-C2-C3 | 121.8 |
| N1-C2-N10 | 116.8 |
| C3-C2-N10 | 121.3 |
| C2-C3-C4 | 116.5 |
| C3-C4-N5 | 123.2 |
| C4-N5-C6 | 115.1 |
| N5-C6-C7 | 115.7 |
| N5-C6-N10 | 127.3 |
| C7-C6-N10 | 117.0 |
| C6-C7-C8 | 120.7 |
| C6-C7-O9 | 116.5 |
| C8-C7-O9 | 58.9 |
| C7-C8-O9 | 59.2 |
| C8-O9-C7 | 61.8 |

### Nc1ccnc(N)n1

| bond | length (Å) |
| --- | --- |
| N1-C2 | 1.367 |
| C2:C3 | 1.403 |
| C3:C4 | 1.377 |
| C4:N5 | 1.337 |
| N5:C6 | 1.336 |
| C6-N7 | 1.364 |
| C6:N8 | 1.340 |
| N8:C2 | 1.330 |

| angle | value (degrees) |
| --- | --- |
| N1-C2-C3 | 121.6 |
| N1-C2-N8 | 116.4 |
| C3-C2-N8 | 121.9 |
| C2-C3-C4 | 116.0 |
| C3-C4-N5 | 123.8 |
| C4-N5-C6 | 114.7 |
| N5-C6-N7 | 116.6 |
| N5-C6-N8 | 127.3 |
| N7-C6-N8 | 116.0 |
| C6-N8-C2 | 116.2 |

### Nc1ccnc(S)n1

| bond | length (Å) |
| --- | --- |
| N1-C2 | 1.362 |
| C2:C3 | 1.404 |
| C3:C4 | 1.375 |
| C4:N5 | 1.342 |
| N5:C6 | 1.329 |
| C6-S7 | 1.756 |
| C6:N8 | 1.334 |
| N8:C2 | 1.333 |

| angle | value (degrees) |
| --- | --- |
| N1-C2-C3 | 122.0 |
| N1-C2-N8 | 116.6 |
| C3-C2-N8 | 121.4 |
| C2-C3-C4 | 116.4 |
| C3-C4-N5 | 123.6 |
| C4-N5-C6 | 114.5 |
| N5-C6-S7 | 118.2 |
| N5-C6-N8 | 127.9 |
| S7-C6-N8 | 113.8 |
| C6-N8-C2 | 116.2 |

### Nc1nccc(-c2ccc(F)cc2)n1

| bond | length (Å) |
| --- | --- |
| N1-C2 | 1.363 |
| C2:N3 | 1.340 |
| N3:C4 | 1.330 |
| C4:C5 | 1.385 |
| C5:C6 | 1.395 |
| C6-C7 | 1.479 |
| C7:C8 | 1.396 |
| C8:C9 | 1.389 |
| C9:C10 | 1.383 |
| C10-F11 | 1.342 |
| C10:C12 | 1.384 |
| C12:C13 | 1.388 |
| C6:N14 | 1.336 |
| N14:C2 | 1.337 |
| C13:C7 | 1.397 |

| angle | value (degrees) |
| --- | --- |
| N1-C2-N3 | 116.5 |
| N1-C2-N14 | 116.5 |
| N3-C2-N14 | 127.0 |
| C2-N3-C4 | 115.0 |
| N3-C4-C5 | 123.4 |
| C4-C5-C6 | 116.8 |
| C5-C6-C7 | 122.2 |
| C5-C6-N14 | 121.1 |
| C7-C6-N14 | 116.7 |
| C6-C7-C8 | 121.3 |
| C6-C7-C13 | 119.7 |
| C8-C7-C13 | 119.0 |
| C7-C8-C9 | 120.9 |
| C8-C9-C10 | 118.4 |